Electron affinities of radicals, computed (gas phase, 298.15 K, ±0.5 kcal/mol)

radical                     anion                        electron affinity (kcal/mol)
[CH2]C(=O)OC(C)C(=C)C       C=C(C)C(C)OC([CH2-])=O       41.9
[CH2]C(=O)OC(CC(C)C)C(=C)C  C=C(C)C(CC(C)C)OC([CH2-])=O  44.2
C#CCC(CN(C)C)OC([CH2])=O    C#CCC(CN(C)C)OC([CH2-])=O    45.8
C#CCCC(CC)OC([CH2])=O       C#CCCC(CC)OC([CH2-])=O       45.9
C#CC(Cc1ccccc1)OC([CH2])=O  C#CC(Cc1ccccc1)OC([CH2-])=O  49.2
C#CC(Cc1cccs1)OC([CH2])=O   C#CC(Cc1cccs1)OC([CH2-])=O   49.9
C#CCC(CCCl)OC([CH2])=O      C#CCC(CCCl)OC([CH2-])=O      49.9
[C]#CCCC(CC)OC(C)=O         [C-]#CCCC(CC)OC(C)=O         70.3
[C]#CCC(CN(C)C)OC(C)=O      [C-]#CCC(CN(C)C)OC(C)=O      71.8
[C]#CCC([SiH3])OC(C)=O      [C-]#CCC([SiH3])OC(C)=O      75.6
[C]#CCC(CCCl)OC(C)=O        [C-]#CCC(CCCl)OC(C)=O        76.0
[C]#CC(Cc1ccccc1)OC(C)=O    [C-]#CC(Cc1ccccc1)OC(C)=O    79.1
[C]#CC(Cc1cccs1)OC(C)=O     [C-]#CC(Cc1cccs1)OC(C)=O     80.0